Acidities, computed (gas phase, 298.15 K, ±0.5 kcal/mol):

C[Si](C)(C)C(N)C(=O)NCC=O:

{"ion_formed": "C[Si](C)(C)C(N)C(=O)[N-]CC=O", "atom": "N", "deprotonation_enthalpy_kcal_per_mol": 348.0}
{"ion_formed": "C[Si](C)(C)C(N)C(=O)N[CH-]C=O", "atom": "C", "deprotonation_enthalpy_kcal_per_mol": 349.0}
{"ion_formed": "C[Si](C)(C)[C-](N)C(=O)NCC=O", "atom": "C", "deprotonation_enthalpy_kcal_per_mol": 359.0}
{"ion_formed": "C[Si](C)(C)C([NH-])C(=O)NCC=O", "atom": "N", "deprotonation_enthalpy_kcal_per_mol": 370.2}

CC(=O)CC1=CCCS1(=O)=O:

{"ion_formed": "CC(=O)[CH-]C1=CCCS1(=O)=O", "atom": "C", "deprotonation_enthalpy_kcal_per_mol": 339.6}
{"ion_formed": "[CH2-]C(=O)CC1=CCCS1(=O)=O", "atom": "C", "deprotonation_enthalpy_kcal_per_mol": 355.8}
{"ion_formed": "CC(=O)CC1=CC[CH-]S1(=O)=O", "atom": "C", "deprotonation_enthalpy_kcal_per_mol": 365.3}